**Geometry and vibrations (computed, gas phase, Å, at the energy minimum)**

CN(C)CCC=O, C5H11NO:

18
C5H11NO
C -0.681 -1.706 1.394
H -1.652 -0.148 -0.693
C 1.475 0.640 0.138
H 1.509 0.281 1.165
H -2.110 -0.168 1.665
C -0.903 0.306 -0.041
H -0.321 -0.153 -2.549
C 0.455 0.373 -1.995
H 1.422 0.102 -2.413
O 0.031 -2.204 2.231
H -0.464 0.282 2.102
H 0.308 1.455 -2.135
N 0.403 -0.010 -0.596
H 1.365 1.735 0.149
H -1.109 -2.322 0.583
C -1.062 -0.251 1.366
H 2.426 0.395 -0.331
H -1.093 1.392 -0.038

Harmonic vibrations (cm^-1): 50, 84, 151, 229, 261, 289, 338, 380, 432, 466, 574, 756, 844, 894, 994, 1053, 1071, 1091, 1112, 1125, 1189, 1199, 1262, 1298, 1315, 1354, 1410, 1423, 1444, 1470, 1476, 1495, 1500, 1509, 1514, 1519, 1783, 2928, 2934, 2940, 2946, 3045, 3059, 3079, 3091, 3123, 3127, 3138
Zero-point energy: 4.325 eV
Entropy at 298.15 K (vibrations below 60 cm^-1 counted as 60): 373.2 J/(mol K)
Rotational constants (GHz): 4.686, 1.554, 1.434

COC(=O)[C@@H](C=O)CC(F)F, C6H8F2O3:

19
C6H8F2O3
C -0.523 0.571 0.189
C -0.057 -2.462 -0.126
C 0.973 -1.459 0.317
H -1.071 -2.238 0.194
H -2.801 1.814 -0.235
H 1.953 -1.831 0.025
C 1.927 0.845 -0.025
C -1.924 2.425 -0.043
H -1.873 2.658 1.017
F -0.059 -2.549 -1.491
O 2.919 0.502 0.565
H 1.813 1.867 -0.417
O -0.738 1.726 -0.453
O -1.248 0.128 1.041
C 0.754 -0.088 -0.291
H -1.946 3.329 -0.638
H 0.950 -1.398 1.404
H 0.674 -0.151 -1.381
F 0.277 -3.690 0.347

Harmonic vibrations (cm^-1): 39, 53, 71, 97, 134, 148, 162, 184, 253, 313, 319, 363, 476, 522, 570, 589, 718, 732, 846, 867, 954, 1012, 1034, 1086, 1122, 1155, 1157, 1186, 1213, 1228, 1254, 1279, 1337, 1385, 1410, 1420, 1451, 1474, 1480, 1498, 1508, 1775, 1805, 2980, 3046, 3072, 3087, 3128, 3146, 3158, 3189
Zero-point energy: 3.874 eV
Entropy at 298.15 K (vibrations below 60 cm^-1 counted as 60): 453.8 J/(mol K)
Rotational constants (GHz): 1.398, 0.715, 0.550

COC(=O)[C@@H](C=O)CO, C5H8O4:

17
C5H8O4
H -0.047 -1.568 -2.657
O 1.062 -0.775 -1.096
H 1.418 0.722 0.817
H -2.052 -0.033 1.144
O -0.965 -1.164 -0.218
C -0.423 0.589 1.938
H 1.708 -1.901 -2.636
C 0.808 -1.827 -2.039
C 0.344 0.668 0.619
H 0.018 2.854 0.509
C 0.059 -0.523 -0.261
H -0.136 1.429 2.570
C -0.043 1.942 -0.110
O -1.813 0.689 1.738
H 0.610 -2.759 -1.518
H -0.155 -0.333 2.461
O -0.392 1.987 -1.260

Harmonic vibrations (cm^-1): 58, 94, 108, 147, 155, 183, 216, 276, 311, 378, 532, 559, 596, 712, 802, 850, 910, 948, 1011, 1043, 1090, 1136, 1184, 1197, 1222, 1254, 1288, 1372, 1392, 1425, 1453, 1485, 1498, 1507, 1515, 1773, 1792, 2948, 3031, 3058, 3071, 3097, 3157, 3188, 3762
Zero-point energy: 3.644 eV
Entropy at 298.15 K (vibrations below 60 cm^-1 counted as 60): 408.2 J/(mol K)
Rotational constants (GHz): 2.452, 1.269, 1.014

COC(=O)[C@@H](C=O)C[S@@](C)=O, C6H10O4S:

21
C6H10O4S
C 1.924 -0.707 -2.495
C 1.360 0.580 -0.639
H -0.369 -0.566 2.159
H 0.669 -1.551 1.091
H 1.969 -1.760 -2.748
C -0.109 1.819 0.943
C 0.028 -0.676 1.153
H -2.650 -1.549 1.868
H 1.221 -0.184 -3.137
H 1.614 0.720 1.438
C 0.769 0.588 0.752
O 1.735 1.572 -1.206
O 1.461 -0.658 -1.138
H -3.627 -0.803 0.577
O -1.373 0.307 -0.877
H 2.904 -0.245 -2.576
C -2.704 -0.734 1.147
S -1.361 -0.921 -0.030
O -0.863 1.913 1.881
H -2.616 0.234 1.634
H 0.019 2.619 0.204

Harmonic vibrations (cm^-1): 65, 71, 89, 122, 150, 164, 179, 192, 224, 241, 302, 333, 342, 370, 418, 495, 570, 645, 689, 708, 760, 844, 886, 927, 955, 983, 1009, 1063, 1082, 1104, 1179, 1187, 1220, 1250, 1255, 1299, 1334, 1343, 1406, 1456, 1460, 1476, 1479, 1496, 1508, 1767, 1802, 3031, 3038, 3045, 3069, 3092, 3148, 3155, 3160, 3168, 3184
Zero-point energy: 4.401 eV
Entropy at 298.15 K (vibrations below 60 cm^-1 counted as 60): 460.5 J/(mol K)
Rotational constants (GHz): 1.459, 0.825, 0.631

COC(=O)[C@@H](C=O)C[S@](C)=O, C6H10O4S:

21
C6H10O4S
S -1.139 0.163 -1.808
H 1.700 2.300 2.725
H -2.501 -1.685 -2.418
H 1.984 -1.543 1.568
H -3.421 -0.450 -1.488
C -2.684 -0.622 -2.271
C 0.971 -1.676 1.158
C 2.199 2.287 1.760
O 1.964 1.035 1.097
H 3.273 2.355 1.878
H -1.014 -1.868 -0.579
H 1.825 3.105 1.150
C 0.520 -0.587 0.196
O 0.289 -2.622 1.455
O -0.105 -0.306 -2.767
O -0.238 1.476 1.192
H -3.011 -0.163 -3.200
H 1.230 -0.611 -0.639
H -1.630 -0.528 0.429
C -0.886 -0.820 -0.311
C 0.674 0.760 0.873

Harmonic vibrations (cm^-1): 38, 42, 60, 75, 128, 145, 159, 178, 214, 242, 250, 302, 341, 359, 382, 496, 584, 658, 702, 728, 782, 836, 873, 949, 950, 1003, 1023, 1039, 1103, 1128, 1186, 1186, 1219, 1236, 1256, 1307, 1334, 1374, 1414, 1442, 1456, 1475, 1480, 1497, 1508, 1774, 1806, 2977, 3030, 3043, 3070, 3071, 3140, 3150, 3156, 3161, 3188
Zero-point energy: 4.383 eV
Entropy at 298.15 K (vibrations below 60 cm^-1 counted as 60): 478.8 J/(mol K)
Rotational constants (GHz): 1.312, 0.622, 0.498

COC(=O)[C@@H](C=O)C[N+](=O)[O-], C5H7NO5:

18
C5H7NO5
O 0.900 -1.097 1.648
C -0.778 0.126 -0.285
O 1.433 -3.066 0.911
O -1.528 -0.813 -0.254
H 2.198 -1.462 -0.988
O -1.124 1.381 0.011
C 0.671 0.036 -0.714
C 1.166 -1.388 -0.659
H -3.160 1.219 -0.373
H -2.611 2.595 0.628
C -2.492 1.538 0.422
N 1.160 -1.892 0.756
H 0.537 -2.074 -1.215
H 1.169 1.796 0.591
H -2.680 0.944 1.312
H 0.700 0.353 -1.763
O 2.816 0.828 -0.050
C 1.623 0.975 0.023

Harmonic vibrations (cm^-1): 33, 47, 76, 116, 134, 153, 157, 199, 272, 331, 359, 424, 478, 572, 579, 663, 733, 780, 857, 905, 924, 1003, 1013, 1086, 1115, 1187, 1219, 1240, 1256, 1310, 1357, 1371, 1405, 1420, 1458, 1482, 1498, 1508, 1620, 1773, 1807, 3028, 3035, 3074, 3120, 3160, 3188, 3191
Zero-point energy: 3.578 eV
Entropy at 298.15 K (vibrations below 60 cm^-1 counted as 60): 444.0 J/(mol K)
Rotational constants (GHz): 1.624, 0.877, 0.677